Calculated reaction enthalpies from bond strengths (isolated molecules, 298.15 K, bond dissociation enthalpies in kcal/mol, ±0.5 kcal/mol)

NNc1cnsc1CO + methane, C → CNN + OCc1ccns1; broken N-C in NNc1cnsc1CO 85.5, C-H in methane, C 104.7; formed N-C in CNN 65.8, C-H in OCc1ccns1 115.9; ΔH 190.2 - 181.7 = 8.5 kcal/mol

NNc1cnsn1 + hydrogen chloride, Cl → NNc1nsnc1Cl + hydrogen, [H][H]; broken C-H in NNc1cnsn1 112.5, Cl-H in hydrogen chloride, Cl 103.0; formed C-Cl in NNc1nsnc1Cl 96.1, H-H in hydrogen, [H][H] 104.1; ΔH 215.5 - 200.2 = 15.3 kcal/mol